Isomers, computed (gas phase, 298.15 K)

C10H11NO2S (±3 kJ/mol):

| isomer | relative enthalpy (kJ/mol) |
| --- | --- |
| CC(=O)c1ccsc1C(=O)NC1CC1 | 77 |
| COC(=O)[C@H]1Nc2ccccc2CS1 | 10 |
| O=C(O[C@H]1CCSC1)c1cccnc1 | 0 |

C6H11N5O (±0.9 kJ/mol):

| isomer | relative enthalpy (kJ/mol) |
| --- | --- |
| CN(/C=N/O)[C@H](N)c1cnc[nH]1 | 0 |
| CN(/C=N\O)[C@H](N)c1cnc[nH]1 | 12 |

C8H13F4N (±2 kJ/mol):

| isomer | relative enthalpy (kJ/mol) |
| --- | --- |
| CN[C@H]1CC[C@H](F)[C@H](C(F)(F)F)C1 | 0 |
| C[C@H]1[C@H](C(F)F)[C@H](N)C[C@@H]1C(F)F | 7 |

C7H11F3N2 (±0.9 kJ/mol):

| isomer | relative enthalpy (kJ/mol) |
| --- | --- |
| FC(F)(F)N1CN[C@H]2CCC[C@@H]21 | 53 |
| FC(F)(F)N1CN[C@H]2CCC[C@H]21 | 0 |

C11H19NO4S2 (±3 kJ/mol):

| isomer | relative enthalpy (kJ/mol) |
| --- | --- |
| COC(=O)[C@]12CCSC[C@H]1CCC[C@H]2S(N)(=O)=O | 43 |
| CS[C@H]1CC[C@@H](C(=O)OCN)[C@](SC)(C(=O)O)C1 | 0 |

C8H12O (±1.7 kJ/mol):

| isomer | relative enthalpy (kJ/mol) |
| --- | --- |
| C=CO[C@H](C=C)C(=C)C | 69 |
| C=CCC(=C)/C=C/CO | 44 |
| CCC(=C=O)C1CCC1 | 27 |
| CC(=O)/C=C/CC1CC1 | 0 |

C7H10N2O (±1.9 kJ/mol):

| isomer | relative enthalpy (kJ/mol) |
| --- | --- |
| CC(C)c1ccnn1C=O | 58 |
| CCOCc1ccncn1 | 80 |
| CC(=O)NCc1cc[nH]c1 | 0 |
| Nc1ccc(CCO)nc1 | 24 |
| Cc1ccnnc1CCO | 118 |
| NNCOc1ccccc1 | 152 |
| N#C[C@]12CCCN[C@H]1CO2 | 175 |
| C[C@H](N)Oc1ccncc1 | 42 |

C6H13N2PS (±1.9 kJ/mol):

| isomer | relative enthalpy (kJ/mol) |
| --- | --- |
| CSC[C@](N)(C#N)P(C)C | 43 |
| C=C(C)NC(=S)NP(C)C | 0 |